Calculated proton affinity by substituent (gas phase, 298.15 K, ±0.02 eV)

substituent,molecule,product,proton affinity (eV)
cyano,N#CCNC(=O)OCc1ccccc1,N#CCNC(=[OH+])OCc1ccccc1,8.867
fluoro,O=C(NCF)OCc1ccccc1,[OH+]=C(NCF)OCc1ccccc1,8.915
trifluoromethyl,O=C(NCC(F)(F)F)OCc1ccccc1,[OH+]=C(NCC(F)(F)F)OCc1ccccc1,8.950
bromo,O=C(NCBr)OCc1ccccc1,[OH+]=C(NCBr)OCc1ccccc1,8.979
mercapto,O=C(NCS)OCc1ccccc1,[OH+]=C(NCS)OCc1ccccc1,9.075
methylsulfonyl,CS(=O)(=O)CNC(=O)OCc1ccccc1,CS(=O)(=O)CNC(=[OH+])OCc1ccccc1,9.088
formyl,O=CCNC(=O)OCc1ccccc1,O=CCNC(=[OH+])OCc1ccccc1,9.180
methylthio,CSCNC(=O)OCc1ccccc1,CSCNC(=[OH+])OCc1ccccc1,9.232
methoxy,COCNC(=O)OCc1ccccc1,COCNC(=[OH+])OCc1ccccc1,9.234
vinyl,C=CCNC(=O)OCc1ccccc1,C=CCNC(=[OH+])OCc1ccccc1,9.246
methyl,CCNC(=O)OCc1ccccc1,CCNC(=[OH+])OCc1ccccc1,9.284
carboxy,O=C(O)CNC(=O)OCc1ccccc1,O=C(O)CNC(=[OH+])OCc1ccccc1,9.290
isopropyl,CC(C)CNC(=O)OCc1ccccc1,CC(C)CNC(=[OH+])OCc1ccccc1,9.323
ethyl,CCCNC(=O)OCc1ccccc1,CCCNC(=[OH+])OCc1ccccc1,9.346
acetyl,CC(=O)CNC(=O)OCc1ccccc1,CC(=O)CNC(=[OH+])OCc1ccccc1,9.347
cyclopropyl,O=C(NCC1CC1)OCc1ccccc1,[OH+]=C(NCC1CC1)OCc1ccccc1,9.362
amino,NCNC(=O)OCc1ccccc1,NCNC(=[OH+])OCc1ccccc1,9.534
hydroxymethyl,O=C(NCCO)OCc1ccccc1,OCCNC(=[OH+])OCc1ccccc1,9.536
carbamoyl,NC(=O)CNC(=O)OCc1ccccc1,NC(=O)CNC(=[OH+])OCc1ccccc1,9.559
acetamido,CC(=O)NCNC(=O)OCc1ccccc1,CC(=O)NCNC(=[OH+])OCc1ccccc1,9.755